Calculated conformers (gas phase, atoms numbered as in the SMILES, hydrogens last, machine-learned potential, ±0.4 kJ/mol)

O=C(N[C@H]1CO[C@H]2CC[C@@H]([C@H](O)C3CCC3)[C@H]12)c1cccnc1:

{"conformer": "1", "shape": "O1-C2-N3-C4 -4°; C2-N3-C4-C5 70°; C9-C10-C11-O12 72°; C10-C11-O12-H35 -167°; C10-C11-C13-C14 -66°", "energy_above_the_lowest_kj_per_mol": 0.0}
{"conformer": "2", "shape": "O1-C2-N3-C4 -5°; C2-N3-C4-C5 158°; C9-C10-C11-O12 60°; C10-C11-O12-H35 -174°; C10-C11-C13-C14 -68°", "energy_above_the_lowest_kj_per_mol": 1.0}
{"conformer": "3", "shape": "O1-C2-N3-C4 -4°; C2-N3-C4-C5 158°; C9-C10-C11-O12 59°; C10-C11-O12-H35 -176°; C10-C11-C13-C14 -68°", "energy_above_the_lowest_kj_per_mol": 1.7}
{"conformer": "4", "shape": "O1-C2-N3-C4 -5°; C2-N3-C4-C5 67°; C9-C10-C11-O12 76°; C10-C11-O12-H35 -76°; C10-C11-C13-C14 -61°", "energy_above_the_lowest_kj_per_mol": 4.0}
{"conformer": "5", "shape": "O1-C2-N3-C4 -9°; C2-N3-C4-C5 60°; C9-C10-C11-O12 -180°; C10-C11-O12-H35 68°; C10-C11-C13-C14 86°; hydrogen bond N3-H···O12 2.15 Å", "energy_above_the_lowest_kj_per_mol": 7.7}

O=C(N[C@H]1CO[C@H]2CC[C@@H]([C@@H](O)C3CCC3)[C@H]12)c1cccnc1:

{"conformer": "1", "shape": "O1-C2-N3-C4 -10°; C2-N3-C4-C5 61°; C9-C10-C11-O12 169°; C10-C11-O12-H35 71°; C10-C11-C13-C14 -69°; hydrogen bond N3-H···O12 2.11 Å", "energy_above_the_lowest_kj_per_mol": 0.0}
{"conformer": "2", "shape": "O1-C2-N3-C4 -9°; C2-N3-C4-C5 62°; C9-C10-C11-O12 167°; C10-C11-O12-H35 167°; C10-C11-C13-C14 -179°; hydrogen bond N3-H···O12 2.05 Å", "energy_above_the_lowest_kj_per_mol": 1.4}
{"conformer": "3", "shape": "O1-C2-N3-C4 -9°; C2-N3-C4-C5 61°; C9-C10-C11-O12 166°; C10-C11-O12-H35 82°; C10-C11-C13-C14 74°; hydrogen bond N3-H···O12 2.06 Å", "energy_above_the_lowest_kj_per_mol": 1.8}
{"conformer": "4", "shape": "O1-C2-N3-C4 -8°; C2-N3-C4-C5 62°; C9-C10-C11-O12 167°; C10-C11-O12-H35 73°; C10-C11-C13-C14 -70°; hydrogen bond N3-H···O12 2.11 Å", "energy_above_the_lowest_kj_per_mol": 2.4}
{"conformer": "5", "shape": "O1-C2-N3-C4 -8°; C2-N3-C4-C5 72°; C9-C10-C11-O12 81°; C10-C11-O12-H35 -68°; C10-C11-C13-C14 174°", "energy_above_the_lowest_kj_per_mol": 11.2}

CS(=O)(=O)CO[C@H]1CCN(C(=O)Oc2ccc(Cl)nc2)C1:

{"conformer": "1", "shape": "C1-S2-C5-O6 52°; S2-C5-O6-C7 117°; C5-O6-C7-C8 176°; C9-N10-C11-O12 -5°; N10-C11-O13-C14 -173°", "energy_above_the_lowest_kj_per_mol": 0.0}
{"conformer": "2", "shape": "C1-S2-C5-O6 -60°; S2-C5-O6-C7 -87°; C5-O6-C7-C8 170°; C9-N10-C11-O12 176°; N10-C11-O13-C14 -178°", "energy_above_the_lowest_kj_per_mol": 1.5}
{"conformer": "3", "shape": "C1-S2-C5-O6 -61°; S2-C5-O6-C7 -87°; C5-O6-C7-C8 170°; C9-N10-C11-O12 -3°; N10-C11-O13-C14 -178°", "energy_above_the_lowest_kj_per_mol": 5.1}
{"conformer": "4", "shape": "C1-S2-C5-O6 61°; S2-C5-O6-C7 88°; C5-O6-C7-C8 80°; C9-N10-C11-O12 -1°; N10-C11-O13-C14 178°", "energy_above_the_lowest_kj_per_mol": 5.7}
{"conformer": "5", "shape": "C1-S2-C5-O6 -61°; S2-C5-O6-C7 -88°; C5-O6-C7-C8 169°; C9-N10-C11-O12 1°; N10-C11-O13-C14 -180°", "energy_above_the_lowest_kj_per_mol": 9.1}

COc1c[nH]c(C=O)n1:

{"conformer": "1", "shape": "C1-O2-C3-C4 -179°; N5-C6-C7-O8 0°", "energy_above_the_lowest_kj_per_mol": 0.0}
{"conformer": "2", "shape": "C1-O2-C3-C4 0°; N5-C6-C7-O8 0°", "energy_above_the_lowest_kj_per_mol": 7.3}
{"conformer": "3", "shape": "C1-O2-C3-C4 180°; N5-C6-C7-O8 180°", "energy_above_the_lowest_kj_per_mol": 23.6}

CC(=O)c1cnccc1[C@H](C[C@H]1Cc2ccccc21)OC(F)(F)F:

{"conformer": "1", "shape": "C1-C2-C4-C5 16°; C8-C9-C10-C11 91°; C9-C10-C11-C12 169°; C10-C11-C12-C13 79°; C9-C10-O20-C21 -97°", "energy_above_the_lowest_kj_per_mol": 0.0}
{"conformer": "2", "shape": "C1-C2-C4-C5 20°; C8-C9-C10-C11 85°; C9-C10-C11-C12 168°; C10-C11-C12-C13 -59°; C9-C10-O20-C21 -90°", "energy_above_the_lowest_kj_per_mol": 2.9}
{"conformer": "3", "shape": "C1-C2-C4-C5 22°; C8-C9-C10-C11 71°; C9-C10-C11-C12 67°; C10-C11-C12-C13 78°; C9-C10-O20-C21 -93°", "energy_above_the_lowest_kj_per_mol": 5.1}
{"conformer": "4", "shape": "C1-C2-C4-C5 7°; C8-C9-C10-C11 100°; C9-C10-C11-C12 -55°; C10-C11-C12-C13 -52°; C9-C10-O20-C21 -98°", "energy_above_the_lowest_kj_per_mol": 6.0}

NC(=O)/C=N/C(=O)CCC(=O)O:

{"conformer": "1", "shape": "H13-N1-C2-O3 -3°; N1-C2-C4-N5 -1°; C4-N5-C6-O7 73°; N5-C6-C8-C9 149°; C6-C8-C9-C10 -63°", "energy_above_the_lowest_kj_per_mol": 0.0}
{"conformer": "2", "shape": "H13-N1-C2-O3 177°; N1-C2-C4-N5 -3°; C4-N5-C6-O7 -64°; N5-C6-C8-C9 -35°; C6-C8-C9-C10 -60°", "energy_above_the_lowest_kj_per_mol": 6.9}
{"conformer": "3", "shape": "H13-N1-C2-O3 180°; N1-C2-C4-N5 0°; C4-N5-C6-O7 -57°; N5-C6-C8-C9 180°; C6-C8-C9-C10 178°", "energy_above_the_lowest_kj_per_mol": 7.9}
{"conformer": "4", "shape": "H13-N1-C2-O3 2°; N1-C2-C4-N5 -1°; C4-N5-C6-O7 -59°; N5-C6-C8-C9 -169°; C6-C8-C9-C10 61°", "energy_above_the_lowest_kj_per_mol": 10.0}